Distorted molecules: computed positions (Å), relaxed positions (Å), forces (eV/Å, ±0.009) and work on the way back, half of force times distance (eV); atoms in the order of the SMILES, hydrogens last

**C#C/C=C\C(=O)O**

11
positions, relaxed positions, forces, work
C -0.790 2.623 -0.091 -0.741 2.613 -0.175 -2.034 4.445 -2.350 0.027
C -0.265 1.677 0.322 -0.205 1.656 0.326 3.910 -5.574 4.920 0.186
C 0.417 0.615 1.145 0.463 0.605 1.010 -23.189 -7.723 -33.125 1.741
C 0.281 -0.693 0.510 0.544 -0.678 0.625 7.678 2.470 10.245 1.617
C 0.028 -1.227 -0.680 -0.072 -1.205 -0.608 -6.990 -0.612 -5.539 0.143
O -0.833 -0.499 -1.447 -0.705 -0.582 -1.419 4.644 -4.508 2.280 0.516
O 0.242 -2.725 -0.706 0.169 -2.531 -0.729 -2.275 3.895 -4.748 0.515
H -1.076 3.491 -0.605 -1.227 3.427 -0.652 -0.490 0.373 -0.202 0.030
H 0.859 0.748 1.732 0.952 0.887 1.935 19.875 5.969 27.235 4.103
H 1.148 -1.358 1.249 1.082 -1.386 1.236 -2.891 1.116 -2.295 0.095
H -0.228 -2.880 -1.684 -0.259 -2.805 -1.549 1.761 0.149 3.582 0.220

Sum of the work: 9.194 eV. Energy above the relaxed shape: 8.161 eV

**CP(C)COC(=O)Cc1ccc(F)cc1**

29
positions, relaxed positions, forces, work
C -2.074 0.319 1.960 -2.093 0.368 1.974 -1.188 1.516 1.705 0.060
P -0.748 -0.563 2.851 -0.781 -0.588 2.830 -0.707 -1.331 -0.295 0.031
C -0.293 -1.743 1.504 -0.287 -1.710 1.467 1.202 1.761 -1.690 0.064
C 0.593 0.616 2.731 0.589 0.646 2.761 0.254 1.614 0.776 0.035
O 0.843 1.181 1.434 0.823 1.210 1.454 -2.055 1.139 0.917 0.046
C 1.824 0.746 0.782 1.855 0.704 0.757 6.322 -5.790 -1.236 0.235
O 2.697 -0.192 1.186 2.621 -0.127 1.171 -4.176 4.601 -1.549 0.320
C 1.861 1.238 -0.691 1.881 1.281 -0.640 1.881 4.032 4.134 0.211
C 0.958 0.583 -1.489 0.850 0.572 -1.484 -6.087 -2.037 -2.522 0.334
C -0.379 1.144 -1.586 -0.422 1.113 -1.657 1.772 -5.043 -2.976 0.146
C -1.314 0.446 -2.386 -1.398 0.430 -2.374 -4.040 3.427 1.152 0.149
C -1.093 -0.775 -2.855 -1.076 -0.803 -2.912 0.028 -3.263 -2.045 0.104
F -1.988 -1.487 -3.640 -2.012 -1.471 -3.606 0.194 1.213 0.922 0.023
C 0.104 -1.410 -2.711 0.176 -1.371 -2.763 2.734 0.749 0.421 0.102
C 1.149 -0.691 -2.069 1.138 -0.672 -2.042 0.489 -0.204 0.409 0.001
H -1.791 0.715 1.020 -1.747 0.760 1.017 0.540 0.232 -1.073 0.019
H -2.962 -0.299 1.807 -2.946 -0.287 1.804 0.239 -0.118 0.196 0.001
H -2.418 1.226 2.579 -2.422 1.192 2.606 0.447 -1.327 -0.703 0.012
H 0.672 -2.220 1.694 0.644 -2.212 1.721 -0.240 -0.067 0.129 0.005
H -0.160 -1.168 0.506 -0.165 -1.186 0.519 -0.138 -0.720 1.512 0.017
H -1.048 -2.456 1.279 -1.064 -2.466 1.347 -0.682 -0.693 0.279 0.018
H 0.337 1.490 3.361 0.328 1.487 3.401 -0.013 -0.435 -0.305 -0.005
H 1.535 0.250 3.088 1.507 0.189 3.125 0.337 -0.585 0.261 0.018
H 1.614 2.346 -0.623 1.664 2.346 -0.594 0.230 -1.180 -0.184 0.003
H 2.832 1.189 -1.064 2.880 1.128 -1.038 1.813 -0.330 -0.243 0.050
H -0.655 2.047 -1.272 -0.657 2.075 -1.221 -0.621 3.461 1.545 0.088
H -2.434 0.853 -2.575 -2.388 0.837 -2.518 2.868 -0.680 0.531 0.087
H 0.354 -2.324 -3.232 0.383 -2.335 -3.200 -0.331 -0.098 0.220 -0.001
H 2.173 -1.119 -1.948 2.119 -1.105 -1.903 -1.072 0.156 -0.285 0.024

Sum of the work: 2.197 eV. Energy above the relaxed shape: 2.250 eV